# Calculated enthalpies of isomers (isolated molecules, 298.15 K, ±0.4 kcal/mol)

## C10H11F

| isomer | enthalpy above the lowest of these (kcal/mol) |
| --- | --- |
| C=C(F)c1cccc(CC)c1 | 17.8 |
| F[C@@H]1CCc2ccccc2C1 | 0.0 |

## C15H27NO2S2

| isomer | enthalpy above the lowest of these (kcal/mol) |
| --- | --- |
| O=S(=O)([C@@H]1CCC[C@@H]1S)[C@H]1C[C@H]2CCCCC[C@H]2CN1 | 5.5 |
| O=S(=O)([C@@H]1CCC[C@H]1S)[C@H]1C[C@@H]2CCCCC[C@H]2CN1 | 3.5 |
| O=S(=O)([C@@H]1CCC[C@@H]1S)[C@H]1C[C@@H]2CCCCC[C@@H]2CN1 | 5.0 |
| O=S(=O)([C@@H]1CCC[C@H]1S)[C@H]1C[C@H]2CCCCC[C@@H]2CN1 | 0.0 |